Computed bond strengths (isolated molecules, 298.15 K, some bonds left out, machine-learned potential, ±0.6 kcal/mol)

**CC(=O)c1c(C=O)cccc1CO**

| bond | radicals formed | bond dissociation enthalpy (kcal/mol) |
| --- | --- | --- |
| C-H | CC(=O)c1c([CH]O)cccc1C=O + [H] | 83.0 |
| C-O | [CH2]c1cccc(C=O)c1C(C)=O + [OH] | 84.4 |
| C-C | [CH3] + O=[C]c1c(C=O)cccc1CO | 84.8 |
| C-H | CC(=O)c1c([C]=O)cccc1CO + [H] | 91.1 |
| C-C | CC(=O)c1[c]cccc1CO + [CH]=O | 94.4 |
| C-C | C[C]=O + O=Cc1[c]c(CO)ccc1 | 95.9 |
| C-H | [CH2]C(=O)c1c(C=O)cccc1CO + [H] | 99.0 |
| C-C | CC(=O)c1[c]cccc1C=O + [CH2]O | 100.1 |
| O-H | CC(=O)c1c(C=O)cccc1C[O] + [H] | 107.4 |
| C-H | CC(=O)c1c(CO)[c]ccc1C=O + [H] | 113.1 |
| C-H | CC(=O)c1c(C=O)c[c]cc1CO + [H] | 113.3 |
| C-H | CC(=O)c1c(C=O)[c]ccc1CO + [H] | 113.5 |

**CC(=O)c1cccc(-c2ccccc2)c1N**

| bond | radicals formed | bond dissociation enthalpy (kcal/mol) |
| --- | --- | --- |
| C-C | [CH3] + Nc1c([C]=O)cccc1-c1ccccc1 | 84.5 |
| N-H | CC(=O)c1cccc(-c2ccccc2)c1[NH] + [H] | 96.9 |
| C-H | [CH2]C(=O)c1cccc(-c2ccccc2)c1N + [H] | 97.0 |
| C-C | C[C]=O + Nc1[c]cccc1-c1ccccc1 | 101.7 |
| C-N | CC(=O)c1[c]c(-c2ccccc2)ccc1 + [NH2] | 106.5 |
| C-H | CC(=O)c1[c]ccc(-c2ccccc2)c1N + [H] | 111.1 |
| C-H | CC(=O)c1cccc(-c2[c]cccc2)c1N + [H] | 112.3 |
| C-H | CC(=O)c1cc[c]c(-c2ccccc2)c1N + [H] | 112.5 |
| C-H | CC(=O)c1cccc(-c2c[c]ccc2)c1N + [H] | 112.6 |
| C-H | CC(=O)c1cccc(-c2cc[c]cc2)c1N + [H] | 112.9 |
| C-H | CC(=O)c1c[c]cc(-c2ccccc2)c1N + [H] | 114.0 |
| C-C | CC(=O)c1ccc[c]c1N + [c]1ccccc1 | 118.2 |

**CC(=O)c1cccc(Br)c1[N+](=O)[O-]**

| bond | radicals formed | bond dissociation enthalpy (kcal/mol) |
| --- | --- | --- |
| C-N | CC(=O)c1[c]c(Br)ccc1 + O=[N+][O-] | 63.0 |
| C-Br | CC(=O)c1ccc[c]c1[N+](=O)[O-] + [Br] | 79.7 |
| C-C | [CH3] + O=[C]c1cccc(Br)c1[N+](=O)[O-] | 85.5 |
| C-H | [CH2]C(=O)c1cccc(Br)c1[N+](=O)[O-] + [H] | 95.8 |
| C-C | C[C]=O + O=[N+]([O-])c1[c]cccc1Br | 96.2 |
| C-H | CC(=O)c1[c]ccc(Br)c1[N+](=O)[O-] + [H] | 113.2 |
| C-H | CC(=O)c1c[c]cc(Br)c1[N+](=O)[O-] + [H] | 113.5 |
| C-H | CC(=O)c1cc[c]c(Br)c1[N+](=O)[O-] + [H] | 114.5 |

**CC(=O)c1cccc(C(=O)O)c1CO**

| bond | radicals formed | bond dissociation enthalpy (kcal/mol) |
| --- | --- | --- |
| C-H | CC(=O)c1cccc(C(=O)O)c1[CH]O + [H] | 79.7 |
| C-C | [CH3] + O=[C]c1cccc(C(=O)O)c1CO | 83.3 |
| C-O | [CH2]c1c(C(C)=O)cccc1C(=O)O + [OH] | 85.2 |
| C-C | C[C]=O + O=C(O)c1ccc[c]c1CO | 94.1 |
| C-H | [CH2]C(=O)c1cccc(C(=O)O)c1CO + [H] | 95.6 |
| C-C | CC(=O)c1[c]c(C(=O)O)ccc1 + [CH2]O | 96.0 |
| C-C | CC(=O)c1ccc[c]c1CO + O=[C]O | 102.8 |
| O-H | CC(=O)c1cccc(C(=O)O)c1C[O] + [H] | 107.4 |
| C-O | CC(=O)c1cccc([C]=O)c1CO + [OH] | 107.8 |
| O-H | CC(=O)c1cccc(C([O])=O)c1CO + [H] | 110.0 |
| C-H | CC(=O)c1[c]ccc(C(=O)O)c1CO + [H] | 112.0 |
| C-H | CC(=O)c1c[c]cc(C(=O)O)c1CO + [H] | 113.4 |
| C-H | CC(=O)c1cc[c]c(C(=O)O)c1CO + [H] | 113.7 |

**CC(=O)c1cccc(C(C)(C)C)c1S(C)(=O)=O**

| bond | radicals formed | bond dissociation enthalpy (kcal/mol) |
| --- | --- | --- |
| C-S | CC(=O)c1[c]c(C(C)(C)C)ccc1 + C[S](=O)=O | 65.8 |
| C-S | CC(=O)c1cccc(C(C)(C)C)c1[S](=O)=O + [CH3] | 69.8 |
| C-C | C[C](C)c1cccc(C(C)=O)c1S(C)(=O)=O + [CH3] | 72.5 |
| C-C | [CH3] + CC(C)(C)c1cccc([C]=O)c1S(C)(=O)=O | 84.5 |
| C-C | CC(=O)c1ccc[c]c1S(C)(=O)=O + C[C](C)C | 88.9 |
| C-C | C[C]=O + CC(C)(C)c1ccc[c]c1S(C)(=O)=O | 91.5 |
| C-H | [CH2]C(=O)c1cccc(C(C)(C)C)c1S(C)(=O)=O + [H] | 96.9 |
| C-H | [CH2]C(C)(C)c1cccc(C(C)=O)c1S(C)(=O)=O + [H] | 99.1 |
| C-H | [CH2]S(=O)(=O)c1c(C(C)=O)cccc1C(C)(C)C + [H] | 104.0 |
| C-H | CC(=O)c1cc[c]c(C(C)(C)C)c1S(C)(=O)=O + [H] | 108.9 |
| C-H | CC(=O)c1c[c]cc(C(C)(C)C)c1S(C)(=O)=O + [H] | 112.6 |
| C-H | CC(=O)c1[c]ccc(C(C)(C)C)c1S(C)(=O)=O + [H] | 113.0 |

**CC(=O)c1cccc(C(C)C)c1C(C)=O**

| bond | radicals formed | bond dissociation enthalpy (kcal/mol) |
| --- | --- | --- |
| C-C | C[CH]c1cccc(C(C)=O)c1C(C)=O + [CH3] | 77.1 |
| C-C | [CH3] + CC(=O)c1c([C]=O)cccc1C(C)C | 85.2 |
| C-H | C[C](C)c1cccc(C(C)=O)c1C(C)=O + [H] | 90.6 |
| C-C | CC(=O)c1[c]c(C(C)C)ccc1 + C[C]=O | 91.0 |
| C-C | C[C]=O + CC(=O)c1[c]cccc1C(C)C | 94.4 |
| C-H | [CH2]C(=O)c1cccc(C(C)C)c1C(C)=O + [H] | 96.7 |
| C-H | [CH2]C(=O)c1c(C(C)=O)cccc1C(C)C + [H] | 96.8 |
| C-C | CC(=O)c1[c]cccc1C(C)=O + C[CH]C | 101.1 |
| C-H | [CH2]C(C)c1cccc(C(C)=O)c1C(C)=O + [H] | 102.2 |
| C-H | CC(=O)c1cc[c]c(C(C)C)c1C(C)=O + [H] | 111.6 |
| C-H | CC(=O)c1[c]ccc(C(C)C)c1C(C)=O + [H] | 111.8 |
| C-H | CC(=O)c1c[c]cc(C(C)C)c1C(C)=O + [H] | 112.8 |

**CC(=O)c1cccc(C(C)C)c1O**

| bond | radicals formed | bond dissociation enthalpy (kcal/mol) |
| --- | --- | --- |
| C-C | C[CH]c1cccc(C(C)=O)c1O + [CH3] | 76.0 |
| C-C | [CH3] + CC(C)c1cccc([C]=O)c1O | 87.5 |
| C-H | C[C](C)c1cccc(C(C)=O)c1O + [H] | 89.3 |
| O-H | CC(=O)c1cccc(C(C)C)c1[O] + [H] | 94.3 |
| C-H | [CH2]C(=O)c1cccc(C(C)C)c1O + [H] | 96.9 |
| C-H | [CH2]C(C)c1cccc(C(C)=O)c1O + [H] | 101.4 |
| C-C | CC(=O)c1ccc[c]c1O + C[CH]C | 103.4 |
| C-C | C[C]=O + CC(C)c1ccc[c]c1O | 105.4 |
| C-H | CC(=O)c1cc[c]c(C(C)C)c1O + [H] | 111.5 |
| C-H | CC(=O)c1[c]ccc(C(C)C)c1O + [H] | 111.7 |
| C-H | CC(=O)c1c[c]cc(C(C)C)c1O + [H] | 113.6 |
| C-O | CC(=O)c1[c]c(C(C)C)ccc1 + [OH] | 116.8 |

**CC(=O)c1cccc(C(N)=O)c1[N+](=O)[O-]**

| bond | radicals formed | bond dissociation enthalpy (kcal/mol) |
| --- | --- | --- |
| C-N | CC(=O)c1[c]c(C(N)=O)ccc1 + O=[N+][O-] | 61.1 |
| C-C | [CH3] + NC(=O)c1cccc([C]=O)c1[N+](=O)[O-] | 84.8 |
| C-C | C[C]=O + NC(=O)c1ccc[c]c1[N+](=O)[O-] | 96.3 |
| C-H | [CH2]C(=O)c1cccc(C(N)=O)c1[N+](=O)[O-] + [H] | 96.4 |
| C-C | CC(=O)c1ccc[c]c1[N+](=O)[O-] + N[C]=O | 99.2 |
| C-N | CC(=O)c1cccc([C]=O)c1[N+](=O)[O-] + [NH2] | 99.5 |
| C-H | CC(=O)c1[c]ccc(C(N)=O)c1[N+](=O)[O-] + [H] | 112.3 |
| N-H | CC(=O)c1cccc(C([NH])=O)c1[N+](=O)[O-] + [H] | 112.5 |
| C-H | CC(=O)c1c[c]cc(C(N)=O)c1[N+](=O)[O-] + [H] | 113.8 |
| C-H | CC(=O)c1cc[c]c(C(N)=O)c1[N+](=O)[O-] + [H] | 113.8 |